Bond lengths and angles (computed, gas phase, atoms numbered as in the SMILES, hydrogens last)

**CN(C(N)=O)[C@H]1C[C@H]2[C@H](S)C[C@@H](C(F)(F)F)[C@]21S**

| bond | length (Å) |
| --- | --- |
| C1-N2 | 1.452 |
| N2-C3 | 1.367 |
| C3-N4 | 1.383 |
| C3=O5 | 1.222 |
| N2-C6 | 1.448 |
| C6-C7 | 1.535 |
| C7-C8 | 1.546 |
| C8-C9 | 1.520 |
| C9-S10 | 1.821 |
| C9-C11 | 1.531 |
| C11-C12 | 1.533 |
| C12-C13 | 1.509 |
| C13-F14 | 1.342 |
| C13-F15 | 1.346 |
| C13-F16 | 1.334 |
| C12-C17 | 1.555 |
| C17-S18 | 1.812 |
| C17-C6 | 1.568 |
| C17-C8 | 1.569 |

| angle | value (degrees) |
| --- | --- |
| C1-N2-C3 | 122.2 |
| C1-N2-C6 | 120.8 |
| C3-N2-C6 | 115.9 |
| N2-C3-N4 | 116.1 |
| N2-C3-O5 | 122.3 |
| N4-C3-O5 | 121.6 |
| N2-C6-C7 | 118.9 |
| N2-C6-C17 | 122.7 |
| C7-C6-C17 | 89.8 |
| C6-C7-C8 | 89.1 |
| C7-C8-C9 | 115.6 |
| C7-C8-C17 | 89.4 |
| C9-C8-C17 | 107.7 |
| C8-C9-S10 | 112.0 |

**CN(C(N)=O)[C@H]1C[C@H]2[C@H](S)C[C@@H](C(F)(F)F)[C@@]21S**

| bond | length (Å) |
| --- | --- |
| C1-N2 | 1.455 |
| N2-C3 | 1.381 |
| C3-N4 | 1.385 |
| C3=O5 | 1.217 |
| N2-C6 | 1.438 |
| C6-C7 | 1.566 |
| C7-C8 | 1.541 |
| C8-C9 | 1.512 |
| C9-S10 | 1.812 |
| C9-C11 | 1.573 |
| C11-C12 | 1.569 |
| C12-C13 | 1.510 |
| C13-F14 | 1.328 |
| C13-F15 | 1.350 |
| C13-F16 | 1.341 |
| C12-C17 | 1.531 |
| C17-S18 | 1.822 |
| C17-C6 | 1.579 |
| C17-C8 | 1.523 |

| angle | value (degrees) |
| --- | --- |
| C1-N2-C3 | 116.8 |
| C1-N2-C6 | 119.4 |
| C3-N2-C6 | 120.5 |
| N2-C3-N4 | 114.7 |
| N2-C3-O5 | 123.2 |
| N4-C3-O5 | 122.1 |
| N2-C6-C7 | 119.5 |
| N2-C6-C17 | 122.1 |
| C7-C6-C17 | 87.0 |
| C6-C7-C8 | 84.7 |
| C7-C8-C9 | 141.8 |
| C7-C8-C17 | 90.0 |
| C9-C8-C17 | 103.9 |
| C8-C9-S10 | 116.6 |